# Computed reaction enthalpies from bond strengths (gas phase, 298.15 K, bond dissociation enthalpies in kJ/mol, ±2 kJ/mol)

CC(C)c1ccc(C(C)C)o1 + OO (hydrogen peroxide) -> CO (methanol) + CC(C)c1ccc(C(C)O)o1; broken C-C in CC(C)c1ccc(C(C)C)o1 308.3, O-O in OO (hydrogen peroxide) 209.5; formed C-O in CO (methanol) 384.1, C-O in CC(C)c1ccc(C(C)O)o1 331.3; ΔH 517.8 - 715.4 = -197.6 kJ/mol

CC#CCC(C)OC(=O)CCOC + C (methane) -> COC (dimethyl ether) + CC#CCC(C)OC(=O)CC; broken O-C in CC#CCC(C)OC(=O)CCOC 358.6, C-H in C (methane) 438.0; formed O-C in COC (dimethyl ether) 349.5, C-H in CC#CCC(C)OC(=O)CC 425.7; ΔH 796.6 - 775.2 = 21.4 kJ/mol

C=CC1C=CCC=C1 + OO (hydrogen peroxide) -> O (water) + C=CC1C=CCC(O)=C1; broken H-C in C=CC1C=CCC=C1 458.6, O-O in OO (hydrogen peroxide) 209.5; formed H-O in O (water) 496.4, C-O in C=CC1C=CCC(O)=C1 462.9; ΔH 668.1 - 959.3 = -291.2 kJ/mol

COC(O)(CCC#N)c1ccc(C)cc1 + CCl (chloromethane) -> C (methane) + Cc1ccc(C(O)(CCC#N)OCCl)cc1; broken H-C in COC(O)(CCC#N)c1ccc(C)cc1 411.0, C-Cl in CCl (chloromethane) 349.7; formed H-C in C (methane) 438.0, C-Cl in Cc1ccc(C(O)(CCC#N)OCCl)cc1 346.1; ΔH 760.7 - 784.1 = -23.4 kJ/mol

Clc1ccc(C2CC2C=CBr)cc1 + C (methane) -> CBr (bromomethane) + C=CC1CC1c1ccc(Cl)cc1; broken Br-C in Clc1ccc(C2CC2C=CBr)cc1 343.7, C-H in C (methane) 438.0; formed Br-C in CBr (bromomethane) 293.5, C-H in C=CC1CC1c1ccc(Cl)cc1 466.5; ΔH 781.7 - 760.0 = 21.7 kJ/mol

CSC1CC(CN)OC1=O + CCl (chloromethane) -> CSC1CC(C)OC1=O + NCCl; broken C-C in CSC1CC(CN)OC1=O 352.9, C-Cl in CCl (chloromethane) 349.7; formed C-C in CSC1CC(C)OC1=O 380.4, C-Cl in NCCl 342.8; ΔH 702.6 - 723.2 = -20.6 kJ/mol